Computed geometry and vibrations of NC[C@H](Br)c1ccc(N)cc1, C8H11BrN2 (gas phase, Å, at the energy minimum):

22
NC[C@H](Br)c1ccc(N)cc1 C8H11BrN2
Br -1.6097 2.9106 0.9052
N -2.8228 -0.7191 -0.8306
H 4.0273 -1.5085 0.5535
C 1.7239 0.2452 -0.9611
H -0.2617 -0.7179 2.1924
N 3.5427 -1.2028 -0.2735
H -2.2641 1.1864 -1.4457
C 0.2901 -0.4467 1.3013
C 2.2924 -0.6350 -0.0343
H 4.1409 -0.6568 -0.8703
H -2.0660 0.5647 1.5330
H 1.9815 -1.6576 1.8277
C -0.2814 0.4289 0.3827
H -3.2213 -1.1954 -0.0322
H -3.5940 1.1410 -0.3077
H 0.0492 1.4642 -1.4716
C 1.5581 -0.9770 1.1006
C -1.6605 0.9592 0.6035
C 0.4586 0.7670 -0.7524
C -2.6308 0.6930 -0.5460
H 2.2821 0.5195 -1.8470
H -1.9347 -1.1628 -1.0276

Harmonic vibrations (cm^-1): 31, 61, 118, 159, 170, 193, 290, 293, 304, 351, 384, 414, 440, 521, 534, 613, 646, 690, 742, 759, 828, 837, 852, 860, 926, 953, 972, 1032, 1053, 1090, 1106, 1144, 1160, 1194, 1199, 1240, 1310, 1322, 1356, 1366, 1382, 1395, 1475, 1497, 1560, 1633, 1657, 1666, 1675, 3065, 3096, 3119, 3169, 3172, 3185, 3189, 3500, 3570, 3586, 3674
Zero-point energy: 477 kJ/mol
Entropy at 298.15 K (vibrations below 60 cm^-1 counted as 60): 442.3 J/(mol K)
Rotational constants (GHz): 1.342, 0.429, 0.372